Effects of one substituent (calculated, isolated molecules, 298.15 K, ±0.5 kcal/mol)

Bond dissociation enthalpy:

substituent: molecule, product, bond dissociation enthalpy (kcal/mol)
- dimethylamino: COC(=O)c1ccc(N(C)C)[nH]1, COC(=O)C1=CC=C(N(C)C)[N]1 + [H], 80.9
- amino: COC(=O)c1ccc(N)[nH]1, COC(=O)C1=CC=C(N)[N]1 + [H], 83.4
- hydroxy: COC(=O)c1ccc(O)[nH]1, COC(=O)C1=CC=C(O)[N]1 + [H], 85.9
- methoxy: COC(=O)c1ccc(OC)[nH]1, COC(=O)C1=CC=C(OC)[N]1 + [H], 86.2
- acetamido: COC(=O)c1ccc(NC(C)=O)[nH]1, COC(=O)C1=CC=C(NC(C)=O)[N]1 + [H], 89.8
- phenyl: COC(=O)c1ccc(-c2ccccc2)[nH]1, COC(=O)C1=CC=C(c2ccccc2)[N]1 + [H], 93.3
- chloro: COC(=O)c1ccc(Cl)[nH]1, COC(=O)C1=CC=C(Cl)[N]1 + [H], 94.9
- bromo: COC(=O)c1ccc(Br)[nH]1, COC(=O)C1=CC=C(Br)[N]1 + [H], 95.6
- 2-oxopropyl: COC(=O)c1ccc(CC(C)=O)[nH]1, COC(=O)C1=CC=C(CC(C)=O)[N]1 + [H], 97.8
- ethynyl: C#Cc1ccc(C(=O)OC)[nH]1, C#CC1=CC=C(C(=O)OC)[N]1 + [H], 97.9
- aminomethyl: COC(=O)c1ccc(CN)[nH]1, COC(=O)C1=CC=C(CN)[N]1 + [H], 98.1
- H: COC(=O)c1ccc[nH]1, COC(=O)C1=CC=C[N]1 + [H], 100.6
- cyano: COC(=O)c1ccc(C#N)[nH]1, COC(=O)C1=CC=C(C#N)[N]1 + [H], 101.1
- methylsulfonyl: COC(=O)c1ccc(S(C)(=O)=O)[nH]1, COC(=O)C1=CC=C(S(C)(=O)=O)[N]1 + [H], 101.8
- carboxy: COC(=O)c1ccc(C(=O)O)[nH]1, COC(=O)C1=CC=C(C(=O)O)[N]1 + [H], 106.2

- carbamoyl: NC(=O)c1cccc(OCCO)c1, NC(=O)c1[c]ccc(OCCO)c1 + [H], 111.9
- dimethylamino: CN(C)c1cccc(OCCO)c1, CN(C)c1[c]ccc(OCCO)c1 + [H], 112.2
- tert-butyl: CC(C)(C)c1cccc(OCCO)c1, CC(C)(C)c1[c]ccc(OCCO)c1 + [H], 112.4
- isopropyl: CC(C)c1cccc(OCCO)c1, CC(C)c1[c]ccc(OCCO)c1 + [H], 113.1
- cyclopropyl: OCCOc1cccc(C2CC2)c1, OCCOc1cc[c]c(C2CC2)c1 + [H], 113.1
- methylthio: CSc1cccc(OCCO)c1, CSc1[c]ccc(OCCO)c1 + [H], 113.3
- vinyl: C=Cc1cccc(OCCO)c1, C=Cc1[c]ccc(OCCO)c1 + [H], 113.3
- acetamido: CC(=O)Nc1cccc(OCCO)c1, CC(=O)Nc1[c]ccc(OCCO)c1 + [H], 113.4
- methyl: Cc1cccc(OCCO)c1, Cc1[c]ccc(OCCO)c1 + [H], 113.5
- aminomethyl: NCc1cccc(OCCO)c1, NCc1[c]ccc(OCCO)c1 + [H], 113.6
- phenyl: OCCOc1cccc(-c2ccccc2)c1, OCCOc1cc[c]c(-c2ccccc2)c1 + [H], 113.6
- benzyl: OCCOc1cccc(Cc2ccccc2)c1, OCCOc1cc[c]c(Cc2ccccc2)c1 + [H], 113.7
- hydroxymethyl: OCCOc1cccc(CO)c1, OCCOc1cc[c]c(CO)c1 + [H], 113.8
- mercapto: OCCOc1cccc(S)c1, OCCOc1cc[c]c(S)c1 + [H], 113.9
- methoxycarbonyl: COC(=O)c1cccc(OCCO)c1, COC(=O)c1[c]ccc(OCCO)c1 + [H], 114.7
- acetoxy: CC(=O)Oc1cccc(OCCO)c1, CC(=O)Oc1[c]ccc(OCCO)c1 + [H], 115.0
- ethynyl: C#Cc1cccc(OCCO)c1, C#Cc1[c]ccc(OCCO)c1 + [H], 115.0
- methylsulfonyl: CS(=O)(=O)c1cccc(OCCO)c1, CS(=O)(=O)c1[c]ccc(OCCO)c1 + [H], 115.3
- chloro: OCCOc1cccc(Cl)c1, OCCOc1cc[c]c(Cl)c1 + [H], 115.5
- fluoro: OCCOc1cccc(F)c1, OCCOc1cc[c]c(F)c1 + [H], 116.3

Deprotonation enthalpy:

substituent: molecule, product, deprotonation enthalpy (kcal/mol)
- nitro: O=[N+]([O-])COCBr, O=[N+]([O-])[CH-]OCBr, 347.7
- formyl: O=CCOCBr, O=C[CH-]OCBr, 350.5
- acetyl: CC(=O)COCBr, CC(=O)[CH-]OCBr, 353.7
- carboxy: O=C(O)COCBr, O=C(O)[CH-]OCBr, 357.8
- methylsulfonyl: CS(=O)(=O)COCBr, CS(=O)(=O)[CH-]OCBr, 358.2
- methoxycarbonyl: COC(=O)COCBr, COC(=O)[CH-]OCBr, 361.0
- cyano: N#CCOCBr, N#C[CH-]OCBr, 361.9
- carbamoyl: NC(=O)COCBr, NC(=O)[CH-]OCBr, 365.5